Isomers, computed (isolated molecules, 298.15 K):

C7H8O5 (±0.2 kcal/mol):

isomer                             enthalpy above the lowest of these (kcal/mol)
CC(=O)O[C@@H]1C[C@@H](C=O)C(=O)O1  0.0
CC(=O)O[C@@H]1C[C@H](C=O)C(=O)O1   0.0

C6H8N2O3 (±0.5 kcal/mol):

isomer                       enthalpy above the lowest of these (kcal/mol)
Cc1c(C(N)=O)coc1NO           0.0
O=[N+]([O-])c1ccc(CCO)[nH]1  28.4
CC(C)c1cc([N+](=O)[O-])no1   60.8

C13H20N6O (±0.3 kcal/mol):

isomer                                               enthalpy above the lowest of these (kcal/mol)
c1nnc(/N=N/[C@@]23CCNC[C@@H]2[C@@H]2CCCC[C@H]2N3)o1  0.0
c1nnc(/N=N/[C@@]23CCNC[C@H]2[C@@H]2CCCC[C@@H]2N3)o1  3.8
c1nnc(/N=N/[C@@]23CCNC[C@H]2[C@H]2CCCC[C@H]2N3)o1    6.5

C10H10OS (±0.5 kcal/mol):

isomer                                     enthalpy above the lowest of these (kcal/mol)
O=C[C@@H](/C=C\S)c1ccccc1                  0.0
C=CCC(=S)Oc1ccccc1                         6.1
C=C/C=C/[C@@H](C=O)c1cccs1                 16.3
O=C=C(CC1CC1)c1cccs1                       24.3
C#CCCC(=O)Cc1cccs1                         25.1
CC#Cc1cccc([S@@](C)=O)c1                   30.7
C#CCC/C(O)=C/c1cccs1                       31.2
CC(=O)[C@@H]1[C@@H]2[C@H](c3cccs3)[C@H]12  36.8